**Bond dissociation enthalpy by substituent, computed (gas phase, 298.15 K, from a machine-learned potential, ±1.9 kJ/mol)**

{"substituent": "silyl", "molecule": "O=C(O)CC[SiH3]", "product": "O=C(O)[CH]C[SiH3] + [H]", "bond_dissociation_enthalpy_kj_per_mol": 379.9}
{"substituent": "methylsulfinyl", "molecule": "CS(=O)CCC(=O)O", "product": "CS(=O)C[CH]C(=O)O + [H]", "bond_dissociation_enthalpy_kj_per_mol": 386.3}
{"substituent": "tert-butyl", "molecule": "CC(C)(C)CCC(=O)O", "product": "CC(C)(C)C[CH]C(=O)O + [H]", "bond_dissociation_enthalpy_kj_per_mol": 388.0}
{"substituent": "H", "molecule": "CCC(=O)O (propionic acid)", "product": "C[CH]C(=O)O + [H]", "bond_dissociation_enthalpy_kj_per_mol": 391.6}
{"substituent": "ethyl", "molecule": "CCCCC(=O)O", "product": "CCC[CH]C(=O)O + [H]", "bond_dissociation_enthalpy_kj_per_mol": 393.2}
{"substituent": "4-chlorophenyl", "molecule": "O=C(O)CCc1ccc(Cl)cc1", "product": "O=C(O)[CH]Cc1ccc(Cl)cc1 + [H]", "bond_dissociation_enthalpy_kj_per_mol": 394.5}
{"substituent": "4-(trifluoromethyl)phenyl", "molecule": "O=C(O)CCc1ccc(C(F)(F)F)cc1", "product": "O=C(O)[CH]Cc1ccc(C(F)(F)F)cc1 + [H]", "bond_dissociation_enthalpy_kj_per_mol": 395.1}
{"substituent": "4-pyridyl", "molecule": "O=C(O)CCc1ccncc1", "product": "O=C(O)[CH]Cc1ccncc1 + [H]", "bond_dissociation_enthalpy_kj_per_mol": 395.3}
{"substituent": "vinyl", "molecule": "C=CCCC(=O)O", "product": "C=CC[CH]C(=O)O + [H]", "bond_dissociation_enthalpy_kj_per_mol": 395.3}
{"substituent": "isopropenyl", "molecule": "C=C(C)CCC(=O)O", "product": "C=C(C)C[CH]C(=O)O + [H]", "bond_dissociation_enthalpy_kj_per_mol": 396.0}
{"substituent": "propargyl", "molecule": "C#CCCCC(=O)O", "product": "C#CCC[CH]C(=O)O + [H]", "bond_dissociation_enthalpy_kj_per_mol": 397.5}
{"substituent": "2-furyl", "molecule": "O=C(O)CCc1ccco1", "product": "O=C(O)[CH]Cc1ccco1 + [H]", "bond_dissociation_enthalpy_kj_per_mol": 397.9}
{"substituent": "chloro", "molecule": "O=C(O)CCCl", "product": "O=C(O)[CH]CCl + [H]", "bond_dissociation_enthalpy_kj_per_mol": 398.6}
{"substituent": "chloromethyl", "molecule": "O=C(O)CCCCl", "product": "O=C(O)[CH]CCCl + [H]", "bond_dissociation_enthalpy_kj_per_mol": 398.7}
{"substituent": "cyanomethyl", "molecule": "N#CCCCC(=O)O", "product": "N#CCC[CH]C(=O)O + [H]", "bond_dissociation_enthalpy_kj_per_mol": 399.8}
{"substituent": "phenoxy", "molecule": "O=C(O)CCOc1ccccc1", "product": "O=C(O)[CH]COc1ccccc1 + [H]", "bond_dissociation_enthalpy_kj_per_mol": 401.0}
{"substituent": "trifluoromethoxy", "molecule": "O=C(O)CCOC(F)(F)F", "product": "O=C(O)[CH]COC(F)(F)F + [H]", "bond_dissociation_enthalpy_kj_per_mol": 402.7}
{"substituent": "hydroxy", "molecule": "O=C(O)CCO", "product": "O=C(O)[CH]CO + [H]", "bond_dissociation_enthalpy_kj_per_mol": 403.0}
{"substituent": "nitro", "molecule": "O=C(O)CC[N+](=O)[O-]", "product": "O=C(O)[CH]C[N+](=O)[O-] + [H]", "bond_dissociation_enthalpy_kj_per_mol": 406.6}

{"substituent": "benzyl", "molecule": "C=CCC(CCc1ccccc1)C(=O)O", "product": "C=CCC(CCc1ccccc1)C([O])=O + [H]", "bond_dissociation_enthalpy_kj_per_mol": 455.9}
{"substituent": "isopropenyl", "molecule": "C=CCC(CC(=C)C)C(=O)O", "product": "C=CCC(CC(=C)C)C([O])=O + [H]", "bond_dissociation_enthalpy_kj_per_mol": 456.9}
{"substituent": "H", "molecule": "C=CCC(C)C(=O)O", "product": "C=CCC(C)C([O])=O + [H]", "bond_dissociation_enthalpy_kj_per_mol": 458.1}
{"substituent": "silyl", "molecule": "C=CCC(C[SiH3])C(=O)O", "product": "C=CCC(C[SiH3])C([O])=O + [H]", "bond_dissociation_enthalpy_kj_per_mol": 459.1}
{"substituent": "formyl", "molecule": "C=CCC(CC=O)C(=O)O", "product": "C=CCC(CC=O)C([O])=O + [H]", "bond_dissociation_enthalpy_kj_per_mol": 459.4}
{"substituent": "dihydroxyboryl", "molecule": "C=CCC(CB(O)O)C(=O)O", "product": "C=CCC(CB(O)O)C([O])=O + [H]", "bond_dissociation_enthalpy_kj_per_mol": 466.3}

{"substituent": "formyl", "molecule": "N#CC(N)(C=O)CB(O)O", "product": "N#C[C](N)C=O + [CH2]B(O)O", "bond_dissociation_enthalpy_kj_per_mol": 252.0}
{"substituent": "4-cyanophenyl", "molecule": "N#Cc1ccc(C(N)(C#N)CB(O)O)cc1", "product": "N#C[C](N)c1ccc(C#N)cc1 + [CH2]B(O)O", "bond_dissociation_enthalpy_kj_per_mol": 259.1}
{"substituent": "phenyl", "molecule": "N#CC(N)(CB(O)O)c1ccccc1", "product": "N#C[C](N)c1ccccc1 + [CH2]B(O)O", "bond_dissociation_enthalpy_kj_per_mol": 261.6}
{"substituent": "H", "molecule": "N#CC(N)CB(O)O", "product": "N#C[CH]N + [CH2]B(O)O", "bond_dissociation_enthalpy_kj_per_mol": 294.6}
{"substituent": "2-oxopropyl", "molecule": "CC(=O)CC(N)(C#N)CB(O)O", "product": "CC(=O)C[C](N)C#N + [CH2]B(O)O", "bond_dissociation_enthalpy_kj_per_mol": 297.3}
{"substituent": "aminomethyl", "molecule": "N#CC(N)(CN)CB(O)O", "product": "N#C[C](N)CN + [CH2]B(O)O", "bond_dissociation_enthalpy_kj_per_mol": 299.2}
{"substituent": "amino", "molecule": "N#CC(N)(N)CB(O)O", "product": "N#C[C](N)N + [CH2]B(O)O", "bond_dissociation_enthalpy_kj_per_mol": 301.3}